**Deprotonation enthalpies (computed, isolated molecules, 298.15 K, from a machine-learned potential, ±0.5 kcal/mol)**

**N#CCCc1cccs1**

ion formed: atom | deprotonation enthalpy (kcal/mol)
N#C[CH-]Cc1cccs1: C | 367.7

**N#Cc1ccc(CCC(=O)O)cc1**

N#Cc1ccc(CCC(=O)[O-])cc1: O | 335.2
N#Cc1ccc(C[CH-]C(=O)O)cc1: C | 355.5

**N#Cc1ccc(CCCO)cc1**

N#Cc1ccc(CCC[O-])cc1: O | 362.5